## Computed deprotonation enthalpies (isolated molecules, 298.15 K, ±0.5 kcal/mol)

### CN(CC(N)=O)C(=O)CO

ion formed: atom, deprotonation enthalpy (kcal/mol)
CN(CC([NH-])=O)C(=O)CO: N, 347.3
CN([CH-]C(N)=O)C(=O)CO: C, 356.0
CN(CC(N)=O)C(=O)[CH-]O: C, 360.8

### O=CCNS(=O)(=O)c1cccc(C=O)c1

O=CC[N-]S(=O)(=O)c1cccc(C=O)c1: N, 330.3
O=C[CH-]NS(=O)(=O)c1cccc(C=O)c1: C, 334.1

### C#Cc1cccc(NCc2ccccc2)c1

C#Cc1cccc([N-]Cc2ccccc2)c1: N, 356.3
[C-]#Cc1cccc(NCc2ccccc2)c1: C, 371.7

### C=CCNC(=O)c1cccc(S)c1

C=CCNC(=O)c1cccc([S-])c1: S, 333.2
C=CC[N-]C(=O)c1cccc(S)c1: N, 347.6

### NCCOC(=O)NCC(N)=O

NCCOC(=O)[N-]CC(N)=O: N, 346.0
[NH-]C(=O)CNC(=O)OCCN: N, 351.9
NCCOC(=O)N[CH-]C(N)=O: C, 360.4

### NCc1cncc(CO)c1

NCc1cncc(C[O-])c1: O, 362.4
[NH-]Cc1cncc(CO)c1: N, 383.7

### CC(=O)CC#CCC(C)(C)C

CC(=O)[CH-]C#CCC(C)(C)C: C, 351.7
[CH2-]C(=O)CC#CCC(C)(C)C: C, 363.5

### C=CCOC(=O)Cc1ccc(Cl)cc1

C=CCOC(=O)[CH-]c1ccc(Cl)cc1: C, 346.5